Bonds broken and formed (calculated, isolated molecules, 298.15 K, bond dissociation enthalpies in kJ/mol, machine-learned potential, ±2 kJ/mol):

CC(F)c1ccc([N+](=O)[O-])cc1 + C (methane) -> Cc1ccc(C(C)F)cc1 + O=[NH+][O-]
Broken: C-N in CC(F)c1ccc([N+](=O)[O-])cc1 308.7, C-H in C (methane) 438.0
Formed: C-C in Cc1ccc(C(C)F)cc1 432.5, N-H in O=[NH+][O-] 294.5
ΔH = 746.7 - 727.0 = 19.7 kJ/mol